**Enthalpies of homolysis (computed, gas phase, 298.15 K, ±2 kJ/mol)**

Nc1ccc(C(F)(F)F)s1:

| bond | radicals formed | enthalpy of homolysis (kJ/mol) |
| --- | --- | --- |
| N-H | [NH]c1ccc(C(F)(F)F)s1 + [H] | 347 |
| C-N | [NH2] + FC(F)(F)c1cc[c]s1 | 444 |
| C-C | Nc1cc[c]s1 + F[C](F)F | 479 |
| C-H | Nc1c[c]c(C(F)(F)F)s1 + [H] | 488 |
| C-H | Nc1[c]cc(C(F)(F)F)s1 + [H] | 489 |
| C-F | Nc1ccc([C](F)F)s1 + [F] | 491 |

Nc1ccc(C2CC2)s1:

| bond | radicals formed | enthalpy of homolysis (kJ/mol) |
| --- | --- | --- |
| N-H | [NH]c1ccc(C2CC2)s1 + [H] | 333 |
| C-H | Nc1ccc([C]2CC2)s1 + [H] | 391 |
| C-N | [NH2] + [c]1ccc(C2CC2)s1 | 436 |
| C-H | Nc1ccc(C2[CH]C2)s1 + [H] | 455 |
| C-H | Nc1c[c]c(C2CC2)s1 + [H] | 481 |
| C-H | Nc1[c]cc(C2CC2)s1 + [H] | 484 |
| C-C | Nc1cc[c]s1 + [CH]1CC1 | 490 |

Nc1ccc(C=O)s1:

| bond | radicals formed | enthalpy of homolysis (kJ/mol) |
| --- | --- | --- |
| N-H | [NH]c1ccc(C=O)s1 + [H] | 347 |
| C-H | Nc1ccc([C]=O)s1 + [H] | 376 |
| C-N | [NH2] + O=Cc1cc[c]s1 | 447 |
| C-C | Nc1cc[c]s1 + [CH]=O | 448 |
| C-H | Nc1c[c]c(C=O)s1 + [H] | 483 |
| C-H | Nc1[c]cc(C=O)s1 + [H] | 487 |

Nc1ccc(CO)s1:

| bond | radicals formed | enthalpy of homolysis (kJ/mol) |
| --- | --- | --- |
| C-O | [CH2]c1ccc(N)s1 + [OH] | 324 |
| N-H | [NH]c1ccc(CO)s1 + [H] | 339 |
| C-H | Nc1ccc([CH]O)s1 + [H] | 342 |
| C-C | Nc1cc[c]s1 + [CH2]O | 438 |
| C-N | [NH2] + OCc1cc[c]s1 | 439 |
| O-H | Nc1ccc(C[O])s1 + [H] | 445 |
| C-H | Nc1c[c]c(CO)s1 + [H] | 481 |
| C-H | Nc1[c]cc(CO)s1 + [H] | 486 |